Tautomers, computed (isolated molecules, 298.15 K, from a machine-learned potential, ±0.5 kcal/mol)

tautomer A: tautomer B, ΔH (A to B) (kcal/mol), ΔG (A to B) (kcal/mol), B at equilibrium (%)
- C#CN1CCC(C(N)=O)CC1: C#CN1CCC(C(=N)O)CC1, 11.5, 12.3, <1
- C#CN1CCC(C(N)=O)CC1: C#CN1CCC(=C(N)O)CC1, 23.5, 24.1, <1